Calculated bond lengths and angles of C=C[C@H](CF)OC/C=C/SC (gas phase, atoms numbered as in the SMILES, hydrogens last):

bond	length (Å)
C1=C2	1.332
C2-C3	1.500
C3-C4	1.509
C4-F5	1.386
C3-O6	1.420
O6-C7	1.415
C7-C8	1.502
C8=C9	1.334
C9-S10	1.748
S10-C11	1.803

angle	value (degrees)
C1-C2-C3	123.5
C2-C3-C4	110.6
C2-C3-O6	110.8
C4-C3-O6	106.6
C3-C4-F5	110.1
C3-O6-C7	113.2
O6-C7-C8	113.2
C7-C8-C9	123.2
C8-C9-S10	123.4
C9-S10-C11	99.2